## Calculated bonds broken and formed (isolated molecules, 298.15 K, bond dissociation enthalpies in kJ/mol, ±3 kJ/mol)

CC(CC1CC1)OC(=O)Cc1ccco1 + hydrogen, [H][H] -> CC(O)CC1CC1 + O=CCc1ccco1
Broken: O-C in CC(CC1CC1)OC(=O)Cc1ccco1 429.1, H-H in hydrogen, [H][H] 435.4
Formed: O-H in CC(O)CC1CC1 446.7, C-H in O=CCc1ccco1 376.9
ΔH = 864.5 - 823.6 = 40.9 kJ/mol